Computed vibrations of CP(C)[C@H]1CCCC[C@@H]2NCCCC[C@H]12, C13H26NP (gas phase, harmonic)

Harmonic vibrations (cm^-1): 38, 60, 78, 129, 146, 179, 184, 185, 209, 219, 233, 256, 274, 303, 306, 323, 336, 361, 408, 420, 450, 497, 536, 585, 610, 679, 724, 728, 740, 803, 815, 828, 836, 847, 858, 871, 895, 904, 918, 931, 958, 967, 969, 977, 1014, 1055, 1069, 1078, 1105, 1119, 1127, 1138, 1153, 1177, 1189, 1204, 1236, 1242, 1255, 1265, 1286, 1304, 1313, 1315, 1322, 1331, 1335, 1345, 1356, 1370, 1373, 1379, 1386, 1393, 1399, 1404, 1414, 1424, 1464, 1467, 1478, 1480, 1481, 1483, 1488, 1496, 1498, 1499, 1502, 1504, 1521, 2911, 2948, 2988, 3004, 3011, 3014, 3025, 3026, 3028, 3031, 3032, 3040, 3049, 3058, 3064, 3066, 3070, 3072, 3074, 3088, 3106, 3110, 3116, 3119, 3121, 3533
Zero-point energy: 990 kJ/mol
Entropy at 298.15 K (vibrations below 60 cm^-1 counted as 60): 524.0 J/(mol K)
Rotational constants (GHz): 0.672, 0.438, 0.315